**Computed conformers (isolated molecules, atoms numbered as in the SMILES, hydrogens last, ±0.004 eV)**

**C=CCO/C=C\C(C)(C)C**

conformer	shape	ΔE (eV)
1	C1-C2-C3-O4 123°; C2-C3-O4-C5 -71°; C3-O4-C5-C6 167°; C5-C6-C7-C8 62°	0.000
2	C1-C2-C3-O4 0°; C2-C3-O4-C5 176°; C3-O4-C5-C6 166°; C5-C6-C7-C8 -179°	0.003
3	C1-C2-C3-O4 125°; C2-C3-O4-C5 -71°; C3-O4-C5-C6 164°; C5-C6-C7-C8 -4°	0.041
4	C1-C2-C3-O4 -1°; C2-C3-O4-C5 -178°; C3-O4-C5-C6 -174°; C5-C6-C7-C8 145°	0.044
5	C1-C2-C3-O4 125°; C2-C3-O4-C5 179°; C3-O4-C5-C6 -165°; C5-C6-C7-C8 150°	0.058

**C=CCO/C=C/C(F)(F)F**

conformer	shape	ΔE (eV)
1	C1-C2-C3-O4 125°; C2-C3-O4-C5 178°; C3-O4-C5-C6 1°; C5-C6-C7-F8 120°	0.000
2	C1-C2-C3-O4 0°; C2-C3-O4-C5 -179°; C3-O4-C5-C6 0°; C5-C6-C7-F8 -121°	0.001
3	C1-C2-C3-O4 -136°; C2-C3-O4-C5 76°; C3-O4-C5-C6 -1°; C5-C6-C7-F8 122°	0.021
4	C1-C2-C3-O4 122°; C2-C3-O4-C5 80°; C3-O4-C5-C6 0°; C5-C6-C7-F8 4°	0.046
5	C1-C2-C3-O4 -2°; C2-C3-O4-C5 -78°; C3-O4-C5-C6 176°; C5-C6-C7-F8 -119°	0.054